Calculated positions (Å) and forces (eV/Å, ±0.009), one bond to hydrogen stretched or pressed. Atoms in the order of the SMILES, hydrogens last

molecule	bond	relaxed length (Å)	length (Å)	force on H, away from its neighbour (eV/Å)	energy above the relaxed shape (eV)
C/C(CF)=N/O	C3–H11	1.088	1.415	-4.438	0.986
O[C@H](/C=C/Oc1ccccc1)C(F)(F)F	C2–H17	1.097	1.009	3.567	0.143

# C/C(CF)=N/O

{"atoms": ["C", "C", "C", "F", "N", "O", "H", "H", "H", "H", "H", "H"],
 "positions": [[-0.724, 1.394, -0.351], [-0.104, 0.14, 0.162], [0.584, -0.804, -0.781], [0.511, -0.316, -2.073], [-0.179, -0.104, 1.413], [0.462, -1.329, 1.704], [0.024, 2.018, -0.837], [-1.484, 1.165, -1.097], [-1.174, 1.937, 0.474], [1.634, -0.915, -0.512], [-0.029, -2.079, -0.745], [0.338, -1.403, 2.652]],
 "forces": [[-0.034, -0.001, -0.047], [-0.102, -0.346, -0.115], [-1.701, -3.091, -0.187], [-0.025, -0.245, 0.362], [0.093, -0.063, 0.048], [-0.049, 0.056, 0.027], [0.009, 0.011, -0.001], [0.002, -0.001, 0.008], [0.008, -0.005, 0.007], [-0.135, -0.327, -0.039], [1.935, 3.994, -0.057], [-0.001, 0.015, -0.004]]}

# O[C@H](/C=C/Oc1ccccc1)C(F)(F)F

{"atoms": ["O", "C", "C", "C", "O", "C", "C", "C", "C", "C", "C", "C", "F", "F", "F", "H", "H", "H", "H", "H", "H", "H", "H", "H"],
 "positions": [[1.624, 1.795, -2.011], [0.358, 2.404, -1.963], [-0.45, 1.822, -0.851], [0.048, 0.909, -0.025], [-0.682, 0.462, 1.036], [-0.381, -0.79, 1.518], [0.128, -1.801, 0.712], [0.386, -3.049, 1.276], [0.127, -3.286, 2.619], [-0.4, -2.267, 3.408], [-0.653, -1.016, 2.863], [-0.348, 2.218, -3.301], [-1.515, 2.868, -3.314], [0.407, 2.725, -4.29], [-0.582, 0.945, -3.594], [2.149, 2.239, -2.68], [0.439, 3.403, -1.846], [-1.461, 2.18, -0.725], [1.052, 0.519, -0.115], [0.302, -1.629, -0.34], [0.783, -3.836, 0.652], [0.328, -4.257, 3.049], [-0.609, -2.442, 4.453], [-1.054, -0.209, 3.459]],
 "forces": [[0.069, -0.072, -0.007], [-0.324, -3.29, -0.421], [-0.007, -0.059, 0.013], [-0.001, -0.014, -0.003], [-0.005, 0.025, -0.005], [0.01, -0.033, 0.001], [-0.005, 0.004, 0.03], [-0.002, 0.028, -0.021], [-0.004, -0.036, 0.037], [0.001, 0.019, -0.002], [0.005, 0.013, -0.02], [-0.027, -0.166, -0.028], [-0.006, 0.022, 0.001], [0.0, 0.024, 0.006], [-0.001, 0.011, -0.011], [0.007, 0.003, -0.003], [0.317, 3.525, 0.448], [-0.021, 0.005, 0.007], [-0.008, 0.004, 0.0], [0.002, 0.0, -0.008], [0.003, -0.014, -0.005], [-0.004, 0.019, -0.013], [0.001, -0.01, 0.005], [0.0, -0.007, -0.001]]}